**Electron affinities of radicals, calculated (isolated molecules, 298.15 K, ±1.9 kJ/mol)**

radical,anion,electron affinity (kJ/mol)
CC#C[NH],CC#C[NH-],131
CCCS[CH]C(N)=O,CCCS[CH-]C(N)=O,171
CCCSCC([NH])=O,CCCSCC([NH-])=O,291
[NH]C(=S)CC(F)(F)F,[NH-]C(=S)CC(F)(F)F,301